Computed bonds broken and formed (isolated molecules, 298.15 K, bond dissociation enthalpies in kcal/mol, machine-learned potential, ±0.5 kcal/mol)

CCC=CC=NC1CCC1 + F (hydrogen fluoride) → CCF + C=CC=NC1CCC1: ΔH 13.1 kcal/mol
  broken: C-C in CCC=CC=NC1CCC1 101.6, F-H in F (hydrogen fluoride) 136.3
  formed: C-F in CCF 113.1, C-H in C=CC=NC1CCC1 111.7

O=CC(=O)c1nnon1 + O (water) → O=CC(=O)O + c1nnon1: ΔH -12.9 kcal/mol
  broken: C-C in O=CC(=O)c1nnon1 97.8, O-H in O (water) 118.6
  formed: C-O in O=CC(=O)O 106.2, C-H in c1nnon1 123.1

C=CC(S(C)=O)S(C)=O + CCl (chloromethane) → C (methane) + C=CC(S(C)=O)S(=O)CCl: ΔH -0.7 kcal/mol
  broken: H-C in C=CC(S(C)=O)S(C)=O 101.7, C-Cl in CCl (chloromethane) 83.6
  formed: H-C in C (methane) 104.7, C-Cl in C=CC(S(C)=O)S(=O)CCl 81.3